Distorted molecules: calculated positions (Å), displacements from the relaxed shape (Å), forces (eV/Å, ±0.009) and work on the way back, half of force times distance (eV); atoms in the order of the SMILES, hydrogens last

CC/C(Cc1ccc([N+](=O)[O-])cc1)=N\C

{"atoms": ["C", "C", "C", "C", "C", "C", "C", "C", "N", "O", "O", "C", "C", "N", "C", "H", "H", "H", "H", "H", "H", "H", "H", "H", "H", "H", "H", "H", "H"],
 "positions": [[0.77, 2.093, -0.601], [-0.521, 2.154, 0.137], [-1.534, 1.123, -0.233], [-1.824, -0.1, 0.689], [-0.586, -0.848, 0.765], [-0.177, -1.727, -0.388], [1.018, -2.464, -0.256], [1.783, -2.387, 0.881], [3.029, -3.228, 0.833], [3.781, -2.991, 1.876], [3.262, -3.866, -0.087], [1.5, -1.52, 1.931], [0.308, -0.849, 1.876], [-2.21, 1.124, -1.401], [-2.151, 2.145, -2.36], [1.404, 2.689, -0.308], [0.637, 2.051, -1.661], [1.124, 0.999, -0.392], [-0.933, 3.208, -0.037], [-0.348, 2.144, 1.214], [-2.058, 0.292, 1.653], [-2.626, -0.656, 0.23], [-0.759, -1.725, -1.181], [1.293, -3.105, -1.075], [2.142, -1.532, 2.87], [0.02, -0.177, 2.717], [-3.143, 2.495, -2.73], [-1.542, 1.761, -3.179], [-1.507, 3.05, -1.969]],
 "displacements": [[0.008, 0.095, 0.003], [0.047, 0.001, 0.0], [0.052, 0.012, 0.043], [-0.041, -0.054, 0.012], [-0.051, 0.037, -0.004], [-0.003, -0.03, -0.079], [0.027, -0.016, 0.021], [-0.013, -0.017, 0.03], [-0.002, -0.066, -0.063], [0.049, 0.071, -0.017], [-0.023, 0.005, -0.021], [0.029, 0.056, -0.006], [0.012, -0.013, -0.011], [0.048, 0.034, -0.043], [-0.045, -0.008, -0.026], [-0.064, -0.073, -0.024], [0.014, -0.039, 0.018], [-0.08, -0.023, 0.014], [0.041, 0.057, -0.004], [0.048, 0.079, 0.003], [-0.02, -0.044, -0.014], [-0.012, -0.013, -0.077], [0.055, 0.007, -0.001], [0.012, -0.021, 0.022], [0.016, 0.018, 0.076], [-0.003, 0.038, -0.013], [-0.048, 0.054, -0.048], [0.022, 0.001, 0.015], [0.079, 0.007, 0.007]],
 "forces": [[-5.118, -9.624, -2.341], [-1.31, 2.532, 0.745], [-2.437, -0.315, -3.669], [0.369, 2.128, -1.299], [3.346, -3.828, -1.525], [2.713, 1.769, 6.838], [-2.004, 0.609, -0.994], [0.788, -0.317, -0.36], [-0.135, 5.356, 7.172], [-1.275, -1.371, -2.692], [1.372, -3.271, -3.759], [1.271, -1.387, 1.381], [-2.091, 1.999, -0.049], [0.527, -1.533, 4.206], [2.159, 2.632, 0.226], [6.413, 6.201, 2.824], [-0.117, 0.55, -0.668], [0.064, 1.856, -0.3], [0.028, -1.345, 0.185], [0.1, -0.247, 0.022], [-0.55, 0.144, 0.77], [-0.261, -0.076, 0.069], [-2.511, -0.262, -3.81], [0.267, -0.161, 0.026], [-0.899, 0.173, -1.619], [0.317, -0.681, -0.561], [0.751, -0.487, 0.424], [-0.336, 0.047, -0.398], [-1.438, -1.093, -0.846]],
 "work": [[0.481], [0.03], [0.144], [0.073], [0.153], [0.301], [0.042], [0.008], [0.403], [0.057], [-0.016], [0.025], [0.025], [0.104], [0.062], [0.465], [0.018], [0.026], [0.038], [0.007], [0.003], [0.001], [0.068], [-0.004], [0.067], [0.01], [0.041], [0.007], [0.064]]}

Sum of the work: 2.702 eV. Energy above the relaxed shape: 2.618 eV

C=C[C@H](CC(=O)O)S/C=C/C1CC1

{"atoms": ["C", "C", "C", "C", "C", "O", "O", "S", "C", "C", "C", "C", "C", "H", "H", "H", "H", "H", "H", "H", "H", "H", "H", "H", "H", "H", "H"],
 "positions": [[2.516, 0.214, -0.27], [1.557, -0.455, -0.906], [0.798, -1.593, -0.306], [1.007, -2.886, -1.086], [2.39, -3.44, -0.873], [3.068, -3.275, 0.106], [2.787, -4.198, -1.916], [-0.997, -1.266, -0.324], [-1.115, 0.158, 0.608], [-1.799, 1.223, 0.395], [-1.987, 2.375, 1.287], [-3.322, 3.082, 1.292], [-2.131, 3.749, 0.677], [3.039, 1.031, -0.746], [2.807, -0.048, 0.739], [1.275, -0.182, -1.918], [1.109, -1.747, 0.727], [0.831, -2.739, -2.15], [0.305, -3.651, -0.745], [3.655, -4.549, -1.679], [-0.535, 0.088, 1.648], [-2.306, 1.256, -0.565], [-1.47, 2.321, 2.235], [-3.686, 3.454, 2.237], [-4.081, 2.696, 0.629], [-1.68, 4.576, 1.204], [-2.088, 3.813, -0.399]],
 "displacements": [[0.0, 0.0, 0.0], [0.0, 0.0, 0.0], [0.0, 0.0, 0.0], [0.0, 0.0, 0.0], [0.0, 0.0, 0.0], [0.0, 0.0, 0.0], [0.0, 0.0, 0.0], [0.0, 0.0, 0.0], [-0.053, 0.007, -0.094], [0.0, 0.0, 0.0], [0.0, 0.0, 0.0], [0.0, 0.0, 0.0], [0.0, 0.0, 0.0], [0.0, 0.0, 0.0], [0.0, 0.0, 0.0], [0.0, 0.0, 0.0], [0.0, 0.0, 0.0], [0.0, 0.0, 0.0], [0.0, 0.0, 0.0], [0.0, 0.0, 0.0], [0.0, 0.0, 0.0], [0.0, 0.0, 0.0], [0.0, 0.0, 0.0], [0.0, 0.0, 0.0], [0.0, 0.0, 0.0], [0.0, 0.0, 0.0], [0.0, 0.0, 0.0]],
 "forces": [[-0.003, 0.015, -0.023], [0.006, 0.022, -0.011], [0.033, 0.155, 0.09], [-0.083, 0.012, 0.008], [0.031, -0.017, 0.006], [-0.011, 0.0, -0.013], [-0.016, 0.015, 0.024], [-0.281, -0.823, -0.938], [3.539, -1.903, 4.411], [-1.974, 2.265, -1.41], [0.091, -0.063, 0.058], [0.004, -0.029, -0.017], [0.013, -0.018, 0.001], [-0.01, -0.018, 0.009], [-0.003, -0.007, 0.013], [0.007, -0.01, 0.008], [0.003, 0.015, 0.014], [0.004, -0.004, -0.005], [0.004, -0.003, -0.009], [0.0, 0.007, -0.001], [-1.155, 0.12, -2.149], [-0.218, 0.306, -0.076], [0.014, -0.021, 0.011], [0.007, -0.003, 0.004], [0.0, 0.002, 0.0], [-0.002, -0.015, -0.005], [-0.002, 0.0, -0.001]],
 "work": [[0.0], [0.0], [0.0], [0.0], [0.0], [0.0], [0.0], [0.0], [0.308], [0.0], [0.0], [0.0], [0.0], [0.0], [0.0], [0.0], [0.0], [0.0], [0.0], [0.0], [0.0], [0.0], [0.0], [0.0], [0.0], [0.0], [0.0]]}

Sum of the work: 0.308 eV. Energy above the relaxed shape: 0.327 eV

CS(=O)(=O)[C@H]1C[C@@H]1/C=C/c1ccc(F)cc1

{"atoms": ["C", "S", "O", "O", "C", "C", "C", "C", "C", "C", "C", "C", "C", "F", "C", "C", "H", "H", "H", "H", "H", "H", "H", "H", "H", "H", "H", "H", "H"],
 "positions": [[-4.057, 1.141, 2.827], [-3.309, -0.291, 2.202], [-4.137, -0.919, 1.274], [-2.912, -1.085, 3.402], [-1.848, 0.267, 1.407], [-0.592, 0.593, 2.182], [-0.669, -0.642, 1.383], [0.101, -0.813, 0.124], [1.149, -0.04, -0.211], [1.91, -0.195, -1.408], [3.228, 0.403, -1.514], [3.987, 0.335, -2.623], [3.453, -0.331, -3.769], [4.183, -0.413, -4.902], [2.202, -0.898, -3.751], [1.42, -0.809, -2.588], [-3.404, 1.66, 3.497], [-4.973, 0.84, 3.362], [-4.339, 1.778, 1.924], [-2.054, 0.839, 0.526], [-0.7, 0.481, 3.288], [-0.035, 1.417, 1.866], [-0.857, -1.547, 1.954], [-0.258, -1.5, -0.549], [1.576, 0.609, 0.521], [3.586, 0.921, -0.636], [4.982, 0.8, -2.724], [1.8, -1.336, -4.631], [0.448, -1.243, -2.564]],
 "displacements": [[0.007, -0.03, 0.017], [-0.023, 0.016, -0.034], [0.011, -0.008, 0.009], [-0.055, -0.029, 0.018], [0.005, -0.007, -0.009], [0.031, -0.001, -0.039], [-0.011, 0.012, -0.017], [0.005, -0.019, -0.01], [-0.03, 0.037, -0.026], [-0.027, -0.025, 0.03], [0.02, -0.002, -0.008], [0.009, 0.005, 0.038], [0.001, -0.003, -0.012], [0.0, -0.006, -0.022], [0.01, 0.002, -0.013], [-0.019, 0.004, -0.011], [-0.016, -0.033, 0.017], [-0.014, -0.013, 0.021], [-0.008, -0.005, -0.029], [0.011, -0.003, 0.005], [-0.004, 0.011, -0.004], [-0.001, -0.013, -0.01], [-0.044, 0.018, -0.01], [0.025, 0.043, 0.002], [0.009, -0.021, -0.021], [-0.019, 0.007, 0.002], [0.02, 0.032, -0.006], [-0.014, 0.054, -0.008], [0.003, -0.003, 0.002]],
 "forces": [[-1.502, 1.167, -1.427], [2.686, -1.515, 4.64], [-1.697, -0.843, -2.157], [-0.363, 1.566, -2.229], [-0.303, 0.535, -0.016], [-1.318, -0.845, 2.207], [0.428, -1.079, -0.229], [0.558, 2.173, 1.46], [-0.481, -1.08, 0.813], [1.67, 0.44, -2.726], [-2.157, -0.408, 1.817], [0.96, -0.45, -2.84], [0.532, 0.401, 0.858], [-0.108, 0.164, 0.456], [-0.294, 0.412, 0.817], [1.137, 0.416, 0.889], [0.437, 0.232, 0.23], [0.424, -0.011, -0.33], [0.322, -0.632, 1.294], [-0.107, 0.202, -0.377], [0.247, 0.056, -1.113], [0.712, 1.007, -0.543], [0.198, 0.054, -0.009], [-0.808, -1.676, -1.409], [0.047, 0.534, 0.406], [0.156, 0.057, 0.025], [-0.661, -0.313, 0.251], [-0.141, -0.365, -0.548], [-0.578, -0.198, -0.205]],
 "work": [[0.035], [0.122], [0.016], [0.033], [0.003], [0.063], [0.007], [0.027], [0.023], [0.069], [0.028], [0.051], [0.005], [0.006], [0.006], [0.015], [0.005], [0.006], [0.018], [0.002], [-0.002], [0.004], [0.004], [0.048], [0.01], [0.001], [0.012], [0.007], [0.001]]}

Sum of the work: 0.624 eV. Energy above the relaxed shape: 0.632 eV

COC(=O)/C=C\C=C/CCl

{"atoms": ["C", "O", "C", "O", "C", "C", "C", "C", "C", "Cl", "H", "H", "H", "H", "H", "H", "H", "H", "H"],
 "positions": [[2.884, -1.846, -2.192], [1.615, -1.227, -2.224], [1.139, -0.856, -1.042], [1.809, -0.96, -0.044], [-0.174, -0.176, -1.177], [-0.896, 0.367, -0.188], [-0.444, 0.52, 1.184], [-1.247, 1.035, 2.201], [-2.617, 1.601, 2.032], [-2.59, 3.364, 2.252], [2.855, -2.734, -1.588], [3.621, -1.243, -1.826], [3.072, -2.133, -3.233], [-0.549, -0.205, -2.169], [-1.833, 0.79, -0.455], [0.527, 0.129, 1.452], [-0.814, 1.12, 3.206], [-3.02, 1.349, 1.071], [-3.264, 1.154, 2.801]],
 "displacements": [[0.013, 0.041, 0.014], [0.017, 0.009, 0.013], [-0.014, -0.026, -0.008], [0.031, 0.037, -0.03], [-0.009, 0.007, 0.004], [-0.026, -0.02, -0.003], [0.026, 0.02, -0.021], [-0.02, -0.003, 0.024], [-0.01, 0.03, 0.005], [0.021, 0.009, 0.003], [0.03, 0.041, -0.007], [-0.009, -0.027, -0.012], [-0.016, 0.02, 0.002], [0.017, -0.024, 0.014], [-0.011, -0.028, 0.012], [0.015, 0.0, -0.005], [-0.003, 0.014, 0.032], [0.022, -0.031, 0.018], [0.003, -0.023, 0.007]],
 "forces": [[-1.332, -1.993, -1.666], [-0.663, 0.007, -0.733], [0.326, 1.162, 0.472], [-0.151, -0.269, 0.607], [0.462, -0.822, 0.07], [0.962, 0.161, 0.566], [-1.688, 0.392, 1.767], [1.645, -0.361, -1.292], [0.257, -1.006, 0.73], [-0.128, 0.103, -0.023], [-0.093, -0.404, 0.293], [1.784, 1.839, 0.888], [0.08, 0.167, 0.356], [-0.413, 0.063, -0.642], [-0.62, 0.264, -0.177], [-0.031, 0.092, -0.114], [-0.188, -0.083, -0.443], [-0.28, 0.228, -0.401], [0.074, 0.46, -0.254]],
 "work": [[0.061], [0.01], [0.019], [0.016], [0.005], [0.015], [0.037], [0.031], [0.015], [0.001], [0.011], [0.038], [-0.001], [0.009], [0.001], [0.0], [0.007], [0.01], [0.006]]}

Sum of the work: 0.292 eV. Energy above the relaxed shape: 0.290 eV